**Computed reaction thermochemistry (isolated molecules, 298.15 K, ±0.02 eV)**

{"reaction": "OCC1C(Cl)CCC1Br + Cl = OCC1CCCC1Br + ClCl", "type": "reverse of the chlorination of a saturated carbon", "reaction_enthalpy_ev": 1.308}
{"reaction": "NC1CCCC1CO + Br = OCC1CCCC1Br + N", "type": "reverse of the exchange of bromine for amino", "reaction_enthalpy_ev": -0.157}
{"reaction": "O=CC1CCCC1Br + [H][H] = OCC1CCCC1Br", "type": "reverse of the loss of hydrogen from the alcohol", "reaction_enthalpy_ev": -0.792}
{"reaction": "OCC1CCC(Cl)C1Br + Cl = OCC1CCCC1Br + ClCl", "type": "reverse of the chlorination of a saturated carbon", "reaction_enthalpy_ev": 1.317}
{"reaction": "OCC1=CCCC1 + Br = OCC1CCCC1Br", "type": "reverse of the loss of hydrogen bromide", "reaction_enthalpy_ev": -0.712}
{"reaction": "OCC1CCCC1Cl + Br = OCC1CCCC1Br + Cl", "type": "reverse of the exchange of bromine for chlorine", "reaction_enthalpy_ev": -0.090}
{"reaction": "CC1CCCC1Br + CO = OCC1CCCC1Br + C", "type": "reverse of the exchange of groups with methane", "reaction_enthalpy_ev": -0.277}
{"reaction": "C=C1CCCC1Br + O = OCC1CCCC1Br", "type": "reverse of the loss of water", "reaction_enthalpy_ev": -0.343}
{"reaction": "CCCC#N + CCCC=O = N#CCCCCCC=O + C", "type": "reverse of the exchange of groups with methane", "reaction_enthalpy_ev": -0.116}
{"reaction": "N#CCCC(Cl)CCC=O + Cl = N#CCCCCCC=O + ClCl", "type": "reverse of the chlorination of a saturated carbon", "reaction_enthalpy_ev": 1.391}
{"reaction": "N#CCCCCCC(O)C#N = N#CCCCCCC=O + C#N", "type": "reverse of the addition of hydrogen cyanide to the carbonyl group", "reaction_enthalpy_ev": 0.547}
{"reaction": "N#CCCCCCC=NO + O = N#CCCCCCC=O + NO", "type": "reverse of the oxime formation", "reaction_enthalpy_ev": 0.523}
{"reaction": "COC(O)CCCCCC#N = N#CCCCCCC=O + CO", "type": "reverse of the addition of methanol to the carbonyl group", "reaction_enthalpy_ev": 0.509}
{"reaction": "N#CCCCCC(Cl)C=O + Cl = N#CCCCCCC=O + ClCl", "type": "reverse of the chlorination of a saturated carbon", "reaction_enthalpy_ev": 1.212}
{"reaction": "C=O + CCCCCCC#N = N#CCCCCCC=O + C", "type": "reverse of the exchange of groups with methane", "reaction_enthalpy_ev": -0.470}
{"reaction": "NC(=O)CCCCCC=O = N#CCCCCCC=O + O", "type": "reverse of the addition of water to the C≡N bond", "reaction_enthalpy_ev": 0.807}
{"reaction": "CCC1CCN(O)C1 = C=CC1CCN(O)C1 + [H][H]", "type": "reverse of the hydrogenation of the C=C bond", "reaction_enthalpy_ev": 1.295}
{"reaction": "C=CC1CC(Cl)N(O)C1 + Cl = C=CC1CCN(O)C1 + ClCl", "type": "reverse of the chlorination of a saturated carbon", "reaction_enthalpy_ev": 1.476}
{"reaction": "OCCC1CCN(O)C1 = C=CC1CCN(O)C1 + O", "type": "reverse of the addition of water to the C=C bond", "reaction_enthalpy_ev": 0.426}
{"reaction": "C=C + CC1CCN(O)C1 = C=CC1CCN(O)C1 + C", "type": "reverse of the exchange of groups with methane", "reaction_enthalpy_ev": -0.237}
{"reaction": "ON1CCC(CCBr)C1 = C=CC1CCN(O)C1 + Br", "type": "reverse of the addition of hydrogen bromide to the C=C bond", "reaction_enthalpy_ev": 0.749}
{"reaction": "CC(Br)C1CCN(O)C1 = C=CC1CCN(O)C1 + Br", "type": "reverse of the addition of hydrogen bromide to the C=C bond", "reaction_enthalpy_ev": 0.854}
{"reaction": "CC(O)C1CCN(O)C1 = C=CC1CCN(O)C1 + O", "type": "reverse of the addition of water to the C=C bond", "reaction_enthalpy_ev": 0.573}
{"reaction": "ON1CCC(C2CC=CCC2)C1 = C=CC1CCN(O)C1 + C=CC=C", "type": "reverse of the Diels-Alder reaction with 1,3-butadiene", "reaction_enthalpy_ev": 1.713}
{"reaction": "CS(=O)N1CCC(Br)C1 = CS(=O)N1C=CCC1 + Br", "type": "reverse of the addition of hydrogen bromide to the C=C bond", "reaction_enthalpy_ev": 0.625}
{"reaction": "CS(=O)N1C=CCC1Cl + Cl = CS(=O)N1C=CCC1 + ClCl", "type": "reverse of the chlorination of a saturated carbon", "reaction_enthalpy_ev": 1.262}
{"reaction": "CS(=O)N1CCCC1O = CS(=O)N1C=CCC1 + O", "type": "reverse of the addition of water to the C=C bond", "reaction_enthalpy_ev": 0.549}
{"reaction": "CS(=O)N1CCCC1 = CS(=O)N1C=CCC1 + [H][H]", "type": "reverse of the hydrogenation of the C=C bond", "reaction_enthalpy_ev": 1.133}
{"reaction": "CS(=O)N1CCCC1Br = CS(=O)N1C=CCC1 + Br", "type": "reverse of the addition of hydrogen bromide to the C=C bond", "reaction_enthalpy_ev": 0.717}
{"reaction": "CS(=O)N1CCC(Cl)C1 = CS(=O)N1C=CCC1 + Cl", "type": "reverse of the addition of hydrogen chloride to the C=C bond", "reaction_enthalpy_ev": 0.550}
{"reaction": "CS(=O)N1CCC(Br)C1Br = CS(=O)N1C=CCC1 + BrBr", "type": "reverse of the addition of bromine to the C=C bond", "reaction_enthalpy_ev": 1.097}
{"reaction": "CS(=O)N1C=CC(Cl)C1 + Cl = CS(=O)N1C=CCC1 + ClCl", "type": "reverse of the chlorination of a saturated carbon", "reaction_enthalpy_ev": 1.145}